Calculated deprotonation enthalpies (isolated molecules, 298.15 K, ±0.03 eV)

C[Si](C)(C)c1cc(NCc2nnsn2)cc(C(=O)O)c1

| ion formed | atom | deprotonation enthalpy (eV) |
| --- | --- | --- |
| C[Si](C)(C)c1cc(NCc2nnsn2)cc(C(=O)[O-])c1 | O | 14.692 |
| C[Si](C)(C)c1cc([N-]Cc2nnsn2)cc(C(=O)O)c1 | N | 15.174 |

C=CCCC(=O)C(=O)CCN

| ion formed | atom | deprotonation enthalpy (eV) |
| --- | --- | --- |
| C=CC[CH-]C(=O)C(=O)CCN | C | 15.066 |
| C=CCCC(=O)C(=O)[CH-]CN | C | 15.112 |

CC(=O)OCOC(=O)c1cccc(N)c1

| ion formed | atom | deprotonation enthalpy (eV) |
| --- | --- | --- |
| CC(=O)OCOC(=O)c1cccc([NH-])c1 | N | 15.578 |
| [CH2-]C(=O)OCOC(=O)c1cccc(N)c1 | C | 15.677 |

CC(=O)Nc1cnc(OC(C)=O)nc1

| ion formed | atom | deprotonation enthalpy (eV) |
| --- | --- | --- |
| CC(=O)[N-]c1cnc(OC(C)=O)nc1 | N | 14.491 |
| [CH2-]C(=O)Nc1cnc(OC(C)=O)nc1 | C | 15.476 |
| [CH2-]C(=O)Oc1ncc(NC(C)=O)cn1 | C | 15.507 |

COC(=O)CC(=O)CC(=O)OO

| ion formed | atom | deprotonation enthalpy (eV) |
| --- | --- | --- |
| COC(=O)CC(=O)[CH-]C(=O)OO | C | 14.159 |
| COC(=O)[CH-]C(=O)CC(=O)OO | C | 14.345 |
| COC(=O)CC(=O)CC(=O)O[O-] | O | 15.005 |

C=CC(C[N+](=O)[O-])C(=O)NCS(C)(=O)=O

| ion formed | atom | deprotonation enthalpy (eV) |
| --- | --- | --- |
| C=C[C-](C[N+](=O)[O-])C(=O)NCS(C)(=O)=O | C | 14.394 |
| C=CC([CH-][N+](=O)[O-])C(=O)NCS(C)(=O)=O | C | 14.486 |
| C=CC(C[N+](=O)[O-])C(=O)[N-]CS(C)(=O)=O | N | 14.536 |
| C=CC(C[N+](=O)[O-])C(=O)NCS([CH2-])(=O)=O | C | 15.344 |
| C=CC(C[N+](=O)[O-])C(=O)N[CH-]S(C)(=O)=O | C | 15.524 |

C#CCC(C=C)SC=COC(C)=O

| ion formed | atom | deprotonation enthalpy (eV) |
| --- | --- | --- |
| C#CCC(C=C)SC=COC([CH2-])=O | C | 15.471 |
| [C-]#CCC(C=C)SC=COC(C)=O | C | 16.196 |

CC(C)CN(C)C(=O)CC=O

| ion formed | atom | deprotonation enthalpy (eV) |
| --- | --- | --- |
| CC(C)CN(C)C(=O)[CH-]C=O | C | 14.934 |

CC1CCCc2nc(CN)c(CN)nc21

| ion formed | atom | deprotonation enthalpy (eV) |
| --- | --- | --- |
| CC1CCCc2nc(CN)c(C[NH-])nc21 | N | 16.409 |
| CC1CCCc2nc(C[NH-])c(CN)nc21 | N | 16.416 |